Relaxed molecules: computed positions (Å); atoms in the order of the SMILES, hydrogens last

CSC/C(O)=N/O:

atom,x (Å),y (Å),z (Å)
C1,-0.98,-1.77,0.83
S2,-1.14,-0.22,1.72
C3,0.39,0.57,1.17
C4,0.37,0.94,-0.27
O5,-0.41,1.99,-0.59
N6,1.05,0.25,-1.10
O7,0.83,0.79,-2.41
H8,-1.86,-2.36,1.08
H9,-0.95,-1.61,-0.24
H10,-0.09,-2.31,1.15
H11,1.24,-0.09,1.35
H12,0.50,1.47,1.78
H13,-0.35,2.10,-1.54
H14,1.40,0.24,-2.95

Bonds of each atom but hydrogen, with their lengths:
C1: S2 1.79, H8 1.09, H9 1.08, H10 1.09
S2: C1 1.79, C3 1.81
C3: S2 1.81, C4 1.49, H11 1.09, H12 1.09
C4: C3 1.49, O5 1.35, N6 1.28
O5: C4 1.35, H13 0.96
N6: C4 1.28, O7 1.43
O7: N6 1.43, H14 0.96

C=C[C@H](OC(=O)CCN)C(=O)O:

atom,x (Å),y (Å),z (Å)
C1,3.01,-0.84,0.78
C2,2.01,-1.70,0.95
C3,0.64,-1.55,0.35
O4,0.56,-0.30,-0.33
C5,-0.39,-0.21,-1.29
O6,-1.07,-1.13,-1.64
C7,-0.51,1.20,-1.78
C8,-1.65,1.87,-1.02
N9,-1.40,1.82,0.42
C10,-0.41,-1.70,1.46
O11,-0.49,-2.74,2.05
O12,-1.18,-0.66,1.74
H13,3.96,-1.02,1.25
H14,2.90,0.05,0.19
H15,2.12,-2.59,1.55
H16,0.44,-2.36,-0.36
H17,-0.75,1.18,-2.85
H18,0.42,1.74,-1.63
H19,-1.78,2.89,-1.40
H20,-2.58,1.33,-1.22
H21,-2.19,2.17,0.93
H22,-0.61,2.42,0.66
H23,-1.05,0.14,1.17

Bonds of each atom but hydrogen, with their lengths:
C1: C2 1.33, H13 1.08, H14 1.07
C2: C1 1.33, C3 1.50, H15 1.08
C3: C2 1.50, O4 1.43, C10 1.54, H16 1.10
O4: C3 1.43, C5 1.35
C5: O4 1.35, O6 1.20, C7 1.50
O6: C5 1.20
C7: C5 1.50, C8 1.53, H17 1.10, H18 1.09
C8: C7 1.53, N9 1.46, H19 1.10, H20 1.09
N9: C8 1.46, H21 1.00, H22 1.02
C10: C3 1.54, O11 1.20, O12 1.32
O11: C10 1.20
O12: C10 1.32, H23 0.99

OB(O)CC(=S)Oc1ccccc1:

atom,x (Å),y (Å),z (Å)
O1,-2.29,1.06,3.87
B2,-1.60,1.50,2.78
O3,-0.65,2.45,2.93
C4,-2.03,0.89,1.38
C5,-0.92,0.77,0.39
S6,-0.02,2.01,-0.18
O7,-0.75,-0.51,0.04
C8,0.29,-0.83,-0.86
C9,1.54,-1.13,-0.35
C10,2.54,-1.50,-1.23
C11,2.28,-1.58,-2.60
C12,1.01,-1.28,-3.08
C13,0.00,-0.90,-2.21
H14,-2.01,1.51,4.67
H15,-0.25,2.69,2.08
H16,-2.52,-0.07,1.51
H17,-2.76,1.59,0.97
H18,1.72,-1.06,0.72
H19,3.53,-1.73,-0.85
H20,3.07,-1.87,-3.28
H21,0.81,-1.34,-4.14
H22,-0.99,-0.67,-2.56

Bonds of each atom but hydrogen, with their lengths:
O1: B2 1.36, H14 0.96
B2: O1 1.36, O3 1.35, C4 1.59
O3: B2 1.35, H15 0.97
C4: B2 1.59, C5 1.49, H16 1.09, H17 1.09
C5: C4 1.49, S6 1.63, O7 1.34
S6: C5 1.63
O7: C5 1.34, C8 1.41
C8: O7 1.41, C9 1.38, C13 1.38
C9: C8 1.38, C10 1.38, H18 1.09
C10: C9 1.38, C11 1.40, H19 1.09
C11: C10 1.40, C12 1.39, H20 1.08
C12: C11 1.39, C13 1.39, H21 1.08
C13: C8 1.38, C12 1.39, H22 1.07

COC[C@H](Cl)c1cccs1:

atom,x (Å),y (Å),z (Å)
C1,-1.34,0.85,-2.54
O2,-0.31,0.37,-1.70
C3,-0.57,-0.93,-1.25
C4,0.53,-1.30,-0.28
Cl5,0.30,-3.03,0.15
C6,0.57,-0.44,0.94
C7,1.61,0.34,1.36
C8,1.31,1.08,2.54
C9,0.03,0.85,2.98
S10,-0.80,-0.27,1.98
H11,-2.29,0.88,-2.01
H12,-1.45,0.22,-3.43
H13,-1.07,1.86,-2.84
H14,-0.57,-1.64,-2.09
H15,-1.54,-0.99,-0.75
H16,1.50,-1.23,-0.77
H17,2.56,0.38,0.84
H18,1.99,1.75,3.03
H19,-0.46,1.26,3.84

Bonds of each atom but hydrogen, with their lengths:
C1: O2 1.41, H11 1.09, H12 1.10, H13 1.09
O2: C1 1.41, C3 1.40
C3: O2 1.40, C4 1.51, H14 1.10, H15 1.09
C4: C3 1.51, Cl5 1.80, C6 1.49, H16 1.09
Cl5: C4 1.80
C6: C4 1.49, C7 1.37, S10 1.73
C7: C6 1.37, C8 1.42, H17 1.08
C8: C7 1.42, C9 1.37, H18 1.07
C9: C8 1.37, S10 1.72, H19 1.07
S10: C6 1.73, C9 1.72

CC[C@H](Cl)CCOc1ccccc1:

atom,x (Å),y (Å),z (Å)
C1,-3.27,0.99,2.97
C2,-3.23,0.64,1.49
C3,-1.86,0.81,0.86
Cl4,-1.36,2.55,0.94
C5,-1.82,0.35,-0.58
C6,-0.43,0.35,-1.19
O7,0.35,-0.56,-0.43
C8,1.65,-0.73,-0.80
C9,2.25,-0.07,-1.87
C10,3.59,-0.33,-2.16
C11,4.33,-1.23,-1.41
C12,3.71,-1.88,-0.34
C13,2.38,-1.63,-0.03
H14,-2.54,0.40,3.53
H15,-3.05,2.04,3.13
H16,-4.26,0.78,3.38
H17,-3.51,-0.41,1.35
H18,-3.95,1.24,0.93
H19,-1.11,0.28,1.44
H20,-2.21,-0.67,-0.62
H21,-2.47,0.99,-1.18
H22,-0.48,0.03,-2.23
H23,0.01,1.35,-1.14
H24,1.70,0.64,-2.47
H25,4.05,0.18,-3.00
H26,5.36,-1.42,-1.64
H27,4.27,-2.58,0.27
H28,1.89,-2.13,0.79

Bonds of each atom but hydrogen, with their lengths:
C1: C2 1.52, H14 1.09, H15 1.08, H16 1.09
C2: C1 1.52, C3 1.52, H17 1.10, H18 1.09
C3: C2 1.52, Cl4 1.81, C5 1.51, H19 1.09
Cl4: C3 1.81
C5: C3 1.51, C6 1.52, H20 1.09, H21 1.09
C6: C5 1.52, O7 1.42, H22 1.09, H23 1.09
O7: C6 1.42, C8 1.36
C8: O7 1.36, C9 1.39, C13 1.39
C9: C8 1.39, C10 1.40, H24 1.08
C10: C9 1.40, C11 1.39, H25 1.09
C11: C10 1.39, C12 1.40, H26 1.07
C12: C11 1.40, C13 1.39, H27 1.08
C13: C8 1.39, C12 1.39, H28 1.08

COC1=NOCC1:

atom,x (Å),y (Å),z (Å)
C1,0.14,0.07,2.47
O2,-0.14,0.81,1.27
C3,0.04,0.12,0.15
N4,0.41,-1.11,0.10
O5,0.52,-1.46,-1.27
C6,-0.19,-0.48,-2.03
C7,-0.15,0.78,-1.18
H8,-0.05,0.75,3.29
H9,-0.51,-0.80,2.53
H10,1.18,-0.26,2.47
H11,0.30,-0.40,-3.00
H12,-1.22,-0.82,-2.17
H13,0.71,1.42,-1.39
H14,-1.05,1.38,-1.23

Bonds of each atom but hydrogen, with their lengths:
C1: O2 1.44, H8 1.08, H9 1.09, H10 1.09
O2: C1 1.44, C3 1.33
C3: O2 1.33, N4 1.29, C7 1.50
N4: C3 1.29, O5 1.42
O5: N4 1.42, C6 1.43
C6: O5 1.43, C7 1.52, H11 1.09, H12 1.09
C7: C3 1.50, C6 1.52, H13 1.09, H14 1.08

C/N=C(\N)Cc1ccc(OC)cc1:

atom,x (Å),y (Å),z (Å)
C1,3.14,0.68,3.19
N2,1.75,1.00,2.92
C3,1.08,0.13,2.27
N4,1.56,-1.09,1.83
C5,-0.37,0.38,1.97
C6,-0.67,0.32,0.50
C7,-0.13,1.27,-0.38
C8,-0.37,1.21,-1.74
C9,-1.17,0.19,-2.26
O10,-1.35,0.22,-3.61
C11,-2.15,-0.80,-4.17
C12,-1.72,-0.76,-1.41
C13,-1.46,-0.69,-0.04
H14,3.72,0.55,2.26
H15,3.60,1.49,3.75
H16,3.24,-0.24,3.78
H17,2.56,-1.19,1.77
H18,1.06,-1.49,1.06
H19,-0.61,1.36,2.38
H20,-0.97,-0.36,2.50
H21,0.50,2.06,0.02
H22,0.05,1.94,-2.41
H23,-1.72,-1.79,-3.98
H24,-2.17,-0.62,-5.24
H25,-3.16,-0.77,-3.78
H26,-2.34,-1.56,-1.79
H27,-1.90,-1.43,0.61

Bonds of each atom but hydrogen, with their lengths:
C1: N2 1.45, H14 1.10, H15 1.09, H16 1.10
N2: C1 1.45, C3 1.28
C3: N2 1.28, N4 1.38, C5 1.50
N4: C3 1.38, H17 1.01, H18 1.00
C5: C3 1.50, C6 1.50, H19 1.09, H20 1.09
C6: C5 1.50, C7 1.40, C13 1.39
C7: C6 1.40, C8 1.38, H21 1.09
C8: C7 1.38, C9 1.40, H22 1.08
C9: C8 1.40, O10 1.36, C12 1.39
O10: C9 1.36, C11 1.41
C11: O10 1.41, H23 1.10, H24 1.09, H25 1.08
C12: C9 1.39, C13 1.40, H26 1.08
C13: C6 1.39, C12 1.40, H27 1.08

C[Si](C)(C)CN(C=O)CC=O:

atom,x (Å),y (Å),z (Å)
C1,1.11,-0.89,-2.24
Si2,0.96,-0.78,-0.38
C3,1.55,-2.38,0.38
C4,1.93,0.68,0.25
C5,-0.92,-0.58,-0.05
N6,-1.29,0.47,0.90
C7,-0.84,0.40,2.17
O8,-0.08,-0.46,2.57
C9,-2.29,1.43,0.53
C10,-1.87,2.34,-0.61
O11,-0.80,2.29,-1.17
H12,2.15,-1.08,-2.54
H13,0.50,-1.70,-2.64
H14,0.79,0.04,-2.71
H15,0.98,-3.23,0.00
H16,2.60,-2.55,0.15
H17,1.43,-2.34,1.47
H18,2.97,0.59,-0.08
H19,1.92,0.72,1.33
H20,1.53,1.61,-0.15
H21,-1.40,-0.34,-1.00
H22,-1.33,-1.53,0.30
H23,-1.21,1.21,2.81
H24,-3.23,0.95,0.23
H25,-2.52,2.07,1.38
H26,-2.65,3.07,-0.92

Bonds of each atom but hydrogen, with their lengths:
C1: Si2 1.87, H12 1.10, H13 1.09, H14 1.09
Si2: C1 1.87, C3 1.87, C4 1.86, C5 1.92
C3: Si2 1.87, H15 1.09, H16 1.09, H17 1.10
C4: Si2 1.86, H18 1.09, H19 1.08, H20 1.09
C5: Si2 1.92, N6 1.46, H21 1.09, H22 1.09
N6: C5 1.46, C7 1.35, C9 1.43
C7: N6 1.35, O8 1.22, H23 1.10
O8: C7 1.22
C9: N6 1.43, C10 1.52, H24 1.10, H25 1.09
C10: C9 1.52, O11 1.21, H26 1.11
O11: C10 1.21